Relaxed molecules: calculated positions (Å); atoms in no particular order

Positions:
C1 0.578 1.459 0.666
H2 -0.583 -1.915 -2.114
Si3 0.312 -0.418 0.982
F4 0.591 2.161 1.816
O5 0.310 -1.221 -0.423
H6 1.442 -0.890 1.786
H7 -1.696 -1.144 -0.970
F8 1.732 1.729 0.031
H9 -0.597 -0.149 -1.948
H10 -0.979 -0.504 1.686
C11 -0.702 -1.093 -1.415
F12 -0.408 1.983 -0.095

Bonds of each atom but hydrogen, with their lengths:
C1: Si3 1.922, F4 1.347, F8 1.345, F12 1.351
Si3: C1 1.922, O5 1.618, H6 1.465, H10 1.473
F4: C1 1.347
O5: Si3 1.618, C11 1.423
F8: C1 1.345
C11: H2 1.086, O5 1.423, H7 1.090, H9 1.089
F12: C1 1.351

SMILES: CO[SiH2]C(F)(F)F

Atoms in the order of the SMILES: C11, O5, Si3, C1, F4, F8, F12


Positions:
H1 -2.060 -1.606 1.142
C2 1.241 1.637 0.219
H3 2.817 -3.526 -0.665
C4 -2.500 -0.810 0.540
H5 2.488 2.161 -1.515
H6 -0.618 -2.094 -0.942
H7 0.677 -0.188 1.308
H8 -1.748 1.446 -1.780
Si9 -1.454 0.739 0.577
H10 2.191 1.512 0.740
H11 -3.057 2.058 -0.769
H12 0.770 2.383 -1.789
C13 1.506 1.743 -1.296
H14 -3.496 -0.595 0.933
H15 0.767 2.533 0.620
H16 -1.484 2.851 -0.743
H17 0.863 -2.277 -1.907
C18 2.559 -2.863 0.162
C19 -1.682 1.588 2.227
C20 1.066 -2.674 0.197
H21 2.902 -3.293 1.098
H22 -1.070 2.487 2.309
H23 -1.408 0.921 3.047
C24 0.754 -0.442 -0.835
O25 0.384 -3.082 1.111
C26 -1.981 1.882 -0.807
C27 1.360 0.318 -1.755
H28 1.670 -0.034 -2.729
H29 3.051 -1.909 -0.025
C30 0.391 0.351 0.397
H31 -2.626 -1.188 -0.475
C32 0.454 -1.908 -0.965
H33 -2.724 1.881 2.373

Bonds of each atom but hydrogen, with their lengths:
C2: H10 1.091, C13 1.542, H15 1.090, C30 1.552
C4: H1 1.091, Si9 1.869, H14 1.092, H31 1.090
Si9: C4 1.869, C19 1.870, C26 1.871, C30 1.894
C13: C2 1.542, H5 1.089, H12 1.093, C27 1.504
C18: H3 1.091, C20 1.505, H21 1.086, H29 1.090
C19: Si9 1.870, H22 1.091, H23 1.092, H33 1.092
C20: C18 1.505, O25 1.211, C32 1.520
C24: C27 1.338, C30 1.509, C32 1.502
O25: C20 1.211
C26: H8 1.091, Si9 1.871, H11 1.091, H16 1.091
C27: C13 1.504, C24 1.338, H28 1.081
C30: C2 1.552, H7 1.096, Si9 1.894, C24 1.509
C32: H6 1.088, H17 1.091, C20 1.520, C24 1.502

Double bonds: C20=O25, C24=C27

SMILES: CC(=O)CC1=CCC[C@H]1[Si](C)(C)C

Atoms in the order of the SMILES: C18, C20, O25, C32, C24, C27, C13, C2, C30, Si9, C26, C19, C4


Positions:
C1 -0.480 0.070 -2.100
C2 -0.447 -0.798 1.422
H3 0.155 2.865 -0.606
H4 -1.304 0.425 -2.704
H5 -0.481 -2.226 -0.135
H6 1.966 0.987 -0.289
H7 -1.148 -2.803 1.401
H8 0.619 -2.653 1.178
C9 0.760 0.113 1.228
H10 -1.100 2.033 0.305
C11 -0.618 2.099 -0.672
C12 -0.022 0.780 -1.068
H13 0.523 1.064 1.694
H14 1.493 -0.673 -0.631
C15 1.135 0.280 -0.243
O16 -1.458 -0.334 1.898
C17 -0.351 -2.220 0.949
Cl18 2.156 -0.549 2.135
H19 -1.364 2.421 -1.395
H20 -0.035 -0.878 -2.372

Bonds of each atom but hydrogen, with their lengths:
C1: H4 1.082, C12 1.334, H20 1.082
C2: C9 1.525, O16 1.210, C17 1.502
C9: C2 1.525, H13 1.085, C15 1.527, Cl18 1.792
C11: H3 1.090, H10 1.091, C12 1.501, H19 1.088
C12: C1 1.334, C11 1.501, C15 1.506
C15: H6 1.092, C9 1.527, C12 1.506, H14 1.089
O16: C2 1.210
C17: C2 1.502, H5 1.092, H7 1.086, H8 1.087
Cl18: C9 1.792

Double bonds: C1=C12, C2=O16

SMILES: C=C(C)C[C@H](Cl)C(C)=O

Atoms in the order of the SMILES: C1, C12, C11, C15, C9, Cl18, C2, C17, O16


Positions:
C1 0.175 0.032 0.480
O2 -1.976 0.755 0.550
H3 -0.477 0.574 -1.505
H4 -2.173 -2.258 -2.348
N5 1.485 1.610 1.788
C6 -0.093 -0.290 -0.966
O7 2.376 0.756 -0.110
H8 0.668 1.719 2.361
H9 0.852 -0.569 -1.435
H10 0.298 -0.890 1.058
O11 -1.597 -1.484 -2.334
C12 -1.052 -1.437 -1.106
N13 -0.953 0.718 1.183
O14 -1.293 -2.248 -0.251
C15 1.455 0.847 0.675
H16 2.305 2.165 1.959

Bonds of each atom but hydrogen, with their lengths:
C1: C6 1.505, H10 1.095, N13 1.496, C15 1.530
O2: N13 1.204
N5: H8 1.004, C15 1.350, H16 1.005
C6: C1 1.505, H3 1.088, H9 1.091, C12 1.502
O7: C15 1.214
O11: H4 0.965, C12 1.344
C12: C6 1.502, O11 1.344, O14 1.203
N13: C1 1.496, O2 1.204
O14: C12 1.203
C15: C1 1.530, N5 1.350, O7 1.214

Double bonds: O2=N13, O7=C15, C12=O14

SMILES: NC(=O)[C@H](CC(=O)O)N=O

Atoms in the order of the SMILES: N5, C15, O7, C1, C6, C12, O14, O11, N13, O2


Positions:
C1 0.840 0.336 -0.220
H2 1.005 -1.299 -1.598
C3 2.286 0.258 0.206
C4 -1.841 0.416 -0.965
N5 2.172 -1.528 3.255
H6 2.582 1.179 0.704
H7 -2.025 2.041 0.422
N8 2.101 -0.549 2.476
C9 0.343 -0.563 -1.163
H10 2.929 0.083 -0.653
H11 -1.373 -1.225 -2.267
C12 -1.360 1.316 -0.022
H13 0.353 1.962 1.092
N14 2.207 -2.347 4.021
F15 -3.736 -0.685 -1.823
C16 -0.992 -0.525 -1.538
F17 -3.428 1.357 -2.422
C18 -0.022 1.270 0.351
C19 -3.272 0.497 -1.404
O20 2.835 -2.004 0.822
C21 2.467 -0.904 1.148
F22 -4.074 0.915 -0.420

Bonds of each atom but hydrogen, with their lengths:
C1: C3 1.509, C9 1.394, C18 1.393
C3: C1 1.509, H6 1.088, H10 1.087, C21 1.507
C4: C12 1.389, C16 1.391, C19 1.499
N5: N8 1.253, N14 1.122
N8: N5 1.253, C21 1.423
C9: C1 1.394, H2 1.081, C16 1.387
C12: C4 1.389, H7 1.079, C18 1.390
N14: N5 1.122
F15: C19 1.337
C16: C4 1.391, C9 1.387, H11 1.080
F17: C19 1.342
C18: C1 1.393, C12 1.390, H13 1.081
C19: C4 1.499, F15 1.337, F17 1.342, F22 1.336
O20: C21 1.205
C21: C3 1.507, N8 1.423, O20 1.205
F22: C19 1.336

Double bonds: N5=N8, N5=N14, O20=C21
Aromatic bonds: C1:C9, C1:C18, C4:C12, C4:C16, C9:C16, C12:C18

SMILES: [N-]=[N+]=NC(=O)Cc1ccc(C(F)(F)F)cc1

Atoms in the order of the SMILES: N14, N5, N8, C21, O20, C3, C1, C9, C16, C4, C19, F17, F22, F15, C12, C18


Positions:
O1 1.817 -1.202 -0.196
H2 -0.239 -0.246 -1.375
H3 -1.820 0.058 -0.613
O4 1.324 -2.013 1.831
H5 2.272 -2.195 1.796
C6 -0.748 -0.041 -0.431
H7 0.414 1.853 -1.691
C8 -0.467 -1.133 0.569
C9 1.006 -1.426 0.663
Br10 -1.815 2.918 -1.418
H11 -0.849 -0.867 1.553
C12 -0.089 2.176 -0.782
H13 -0.964 -2.055 0.265
O14 -0.250 1.170 0.127
H15 0.410 3.006 -0.300

Bonds of each atom but hydrogen, with their lengths:
O1: C9 1.202
O4: H5 0.966, C9 1.345
C6: H2 1.092, H3 1.092, C8 1.507, O14 1.423
C8: C6 1.507, C9 1.505, H11 1.089, H13 1.091
C9: O1 1.202, O4 1.345, C8 1.505
Br10: C12 1.983
C12: H7 1.088, Br10 1.983, O14 1.365, H15 1.082
O14: C6 1.423, C12 1.365

Double bond: O1=C9

SMILES: O=C(O)CCOCBr

Atoms in the order of the SMILES: O1, C9, O4, C8, C6, O14, C12, Br10